Geometry of CC(C)(C)CC[C@@H](Br)[Si](C)(C)C, C10H23BrSi (calculated, isolated molecules, Å, at the energy minimum)

35
CC(C)(C)CC[C@@H](Br)[Si](C)(C)C C10H23BrSi
C -1.6809 1.5328 -2.2919
C -2.0144 1.6375 -0.8045
C -3.5219 1.8302 -0.6510
C -1.2964 2.8438 -0.2026
C -1.6300 0.3439 -0.0721
C -0.1447 0.0044 -0.0545
C 0.1760 -1.3247 0.6159
Br -0.5788 -2.8122 -0.4415
Si 2.0200 -1.6755 0.8573
C 2.6974 -0.3188 1.9535
C 2.8752 -1.6456 -0.7983
C 2.2364 -3.3235 1.6985
H -0.6068 1.4600 -2.4626
H -2.0398 2.4156 -2.8236
H -2.1547 0.6552 -2.7347
H -3.7968 1.9243 0.4008
H -4.0658 0.9815 -1.0678
H -3.8517 2.7319 -1.1690
H -0.2176 2.7853 -0.3494
H -1.4912 2.9190 0.8691
H -1.6435 3.7652 -0.6727
H -2.1756 -0.4846 -0.5304
H -1.9798 0.4134 0.9639
H 0.3977 0.7765 0.5004
H 0.2630 -0.0027 -1.0673
H -0.3519 -1.4015 1.5686
H 2.6378 0.6592 1.4748
H 2.1562 -0.2643 2.8995
H 3.7469 -0.5086 2.1852
H 2.7798 -0.6709 -1.2788
H 3.9400 -1.8523 -0.6778
H 2.4590 -2.3967 -1.4695
H 1.6971 -3.3544 2.6465
H 3.2913 -3.5057 1.9101
H 1.8683 -4.1378 1.0758

Rotational constants (GHz): 0.786, 0.331, 0.267